## Calculated electron affinities of radicals (gas phase, 298.15 K, ±0.5 kcal/mol)

radical,anion,electron affinity (kcal/mol)
Cc1cnccc1C=Nc1cnc(CC[O])c(F)c1,Cc1cnccc1C=Nc1cnc(CC[O-])c(F)c1,51.5
Cc1cnccc1N([NH])CCO,Cc1cnccc1N([NH-])CCO,33.6
Cc1cnccc1N(N)CC[O],Cc1cnccc1N(N)CC[O-],59.6
Cc1cncnc1C[NH],Cc1cncnc1C[NH-],31.7
Cc1cnn(C=N[O])n1,Cc1cnn(C=N[O-])n1,47.1